## Conformers, computed (isolated molecules, atoms numbered as in the SMILES, hydrogens last, ±0.4 kJ/mol)

### NC(=O)[C@H]1C[C@@H]2CO[C@H]2S[C@H]2C[C@@H]21

conformer: shape | energy above the lowest (kJ/mol)
1: H14-N1-C2-O3 -7°; N1-C2-C4-C5 -168° | 0.00
2: H14-N1-C2-O3 8°; N1-C2-C4-C5 -58° | 11.35

### NC(=O)[C@H]1C[C@@H]2CO[C@H]2S[C@@H]2C[C@H]21

1: H14-N1-C2-O3 -180°; N1-C2-C4-C5 161° | 0.00
2: H14-N1-C2-O3 -175°; N1-C2-C4-C5 -1° | 8.92

### Nc1cc(O)cc(N[C@H]2CC[C@H](C(F)(F)F)CN2)c1

1: H20-N1-C2-C3 -157°; C3-C4-O5-H23 -1°; C6-C7-N8-C9 157°; C7-N8-C9-C10 175°; C11-C12-C13-F14 178°; N8 on C9 equatorial; C13 on C12 equatorial | 0.00
2: H20-N1-C2-C3 157°; C3-C4-O5-H23 1°; C6-C7-N8-C9 143°; C7-N8-C9-C10 -45°; C11-C12-C13-F14 178°; N8 on C9 equatorial; C13 on C12 equatorial | 9.42
3: H20-N1-C2-C3 156°; C3-C4-O5-H23 178°; C6-C7-N8-C9 -40°; C7-N8-C9-C10 -45°; C11-C12-C13-F14 60°; N8 on C9 equatorial; C13 on C12 equatorial | 9.43
4: H20-N1-C2-C3 27°; C3-C4-O5-H23 1°; C6-C7-N8-C9 154°; C7-N8-C9-C10 -176°; C11-C12-C13-F14 64°; N8 on C9 axial; C13 on C12 axial | 12.18
5: H20-N1-C2-C3 -25°; C3-C4-O5-H23 -179°; C6-C7-N8-C9 156°; C7-N8-C9-C10 -177°; C11-C12-C13-F14 -56°; N8 on C9 axial; C13 on C12 axial | 13.40

### C=Cc1cccc([C@](C)(CO)CNO)c1

1: C1-C2-C3-C4 -166°; C6-C7-C8-C9 2°; C7-C8-C10-O11 175°; C8-C10-O11-H27 53°; C7-C8-C12-N13 178° | 0.00
2: C1-C2-C3-C4 -8°; C6-C7-C8-C9 2°; C7-C8-C10-O11 172°; C8-C10-O11-H27 -59°; C7-C8-C12-N13 177°; hydrogen bond O14-H···O11 1.90 Å | 0.19
3: C1-C2-C3-C4 175°; C6-C7-C8-C9 -179°; C7-C8-C10-O11 60°; C8-C10-O11-H27 -61°; C7-C8-C12-N13 -61° | 0.25
4: C1-C2-C3-C4 8°; C6-C7-C8-C9 -13°; C7-C8-C10-O11 61°; C8-C10-O11-H27 -67°; C7-C8-C12-N13 47° | 2.70
5: C1-C2-C3-C4 -166°; C6-C7-C8-C9 8°; C7-C8-C10-O11 -178°; C8-C10-O11-H27 -73°; C7-C8-C12-N13 -60° | 4.98

### OCC[C@H]1C=C1CCl

1: H9-O1-C2-C3 -79°; O1-C2-C3-C4 62°; C2-C3-C4-C5 -148°; C5-C6-C7-Cl8 -138° | 0.00
2: H9-O1-C2-C3 178°; O1-C2-C3-C4 64°; C2-C3-C4-C5 -147°; C5-C6-C7-Cl8 -3° | 2.45
3: H9-O1-C2-C3 -170°; O1-C2-C3-C4 68°; C2-C3-C4-C5 -142°; C5-C6-C7-Cl8 -126° | 3.79
4: H9-O1-C2-C3 74°; O1-C2-C3-C4 67°; C2-C3-C4-C5 -140°; C5-C6-C7-Cl8 3° | 4.85
5: H9-O1-C2-C3 -179°; O1-C2-C3-C4 -70°; C2-C3-C4-C5 -32°; C5-C6-C7-Cl8 -120° | 6.12

### O=C(Oc1ncn[nH]1)[C@H]1NC[C@H]2CCCC[C@@H]21

1: O1-C2-O3-C4 -3°; C2-O3-C4-N5 -177°; O1-C2-C9-N10 -13°; C11 on C12 equatorial; C9 on C17 equatorial; hydrogen bond N8-H···O1 2.09 Å | 0.00
2: O1-C2-O3-C4 1°; C2-O3-C4-N5 -179°; O1-C2-C9-N10 156°; C11 on C12 equatorial; C9 on C17 equatorial; hydrogen bond N8-H···O1 2.08 Å | 6.51
3: O1-C2-O3-C4 4°; C2-O3-C4-N5 179°; O1-C2-C9-N10 -104°; C11 on C12 equatorial; C9 on C17 equatorial; hydrogen bond N8-H···O1 2.09 Å | 7.51
4: O1-C2-O3-C4 -4°; C2-O3-C4-N5 -175°; O1-C2-C9-N10 -24°; C11 on C12 equatorial; C9 on C17 equatorial; hydrogen bond N8-H···O1 2.08 Å | 9.19